Tautomers (calculated, gas phase, 298.15 K, machine-learned potential, ±1.4 kJ/mol):

tautomer A,tautomer B,ΔH (A to B) (kJ/mol),ΔG (A to B) (kJ/mol),B at equilibrium (%)
CC(C)C=C(N)S,CC(C)CC(N)=S,-61,-60,>99
CC(C)CC(=N)S,CC(C)CC(N)=S,-37,-36,>99
CC(C)CC(=O)S,CC(C)CC(O)=S,18,19,<1
CC(C)C=C(O)S,CC(C)CC(O)=S,-56,-53,>99